Calculated conformers (gas phase, atoms numbered as in the SMILES, hydrogens last, ±0.1 kcal/mol)

**CN[C@H]1CC[C@H](C)CC[C@H]1F**

| conformer | shape | relative energy (kcal/mol) |
| --- | --- | --- |
| 1 | C1-N2-C3-C4 65° | 0.00 |
| 2 | C1-N2-C3-C4 64° | 0.90 |
| 3 | C1-N2-C3-C4 62° | 1.02 |
| 4 | C1-N2-C3-C4 165° | 1.90 |
| 5 | C1-N2-C3-C4 -58° | 2.79 |

**CN[C@H]1CC[C@@H](C)CC[C@@H]1F**

| conformer | shape | relative energy (kcal/mol) |
| --- | --- | --- |
| 1 | C1-N2-C3-C4 151° | 0.00 |
| 2 | C1-N2-C3-C4 -63° | 0.05 |
| 3 | C1-N2-C3-C4 59° | 0.67 |
| 4 | C1-N2-C3-C4 165° | 1.08 |
| 5 | C1-N2-C3-C4 -62° | 1.10 |